Computed reaction enthalpies from bond strengths (isolated molecules, 298.15 K, bond dissociation enthalpies in kJ/mol, from a machine-learned potential, ±1.9 kJ/mol):

NCc1nnoc1N + hydrogen ([H][H]) -> methylamine (CN) + Nc1cnno1
Broken: C-C in NCc1nnoc1N 455, H-H in hydrogen ([H][H]) 435
Formed: C-H in methylamine (CN) 388, C-H in Nc1cnno1 511
ΔH = 890 - 899 = -9 kJ/mol

CN=C(C)C(=O)O + hydrogen ([H][H]) -> methane (C) + CC(=N)C(=O)O
Broken: C-N in CN=C(C)C(=O)O 325, H-H in hydrogen ([H][H]) 435
Formed: C-H in methane (C) 438, N-H in CC(=N)C(=O)O 395
ΔH = 760 - 833 = -73 kJ/mol

acetylcyclohexane (CC(=O)C1CCCCC1) + hydrogen fluoride (F) -> fluorocyclohexane (FC1CCCCC1) + acetaldehyde (CC=O)
Broken: C-C in acetylcyclohexane (CC(=O)C1CCCCC1) 344, F-H in hydrogen fluoride (F) 570
Formed: C-F in fluorocyclohexane (FC1CCCCC1) 484, C-H in acetaldehyde (CC=O) 373
ΔH = 914 - 857 = 57 kJ/mol